Computed geometry (gas phase, Å, at the energy minimum):

21
C7H10N2O2
N -0.1118 1.5528 1.0399
O -2.0940 0.2436 -1.6350
H 3.0908 -2.9616 0.8971
H -3.4149 -0.2050 -3.0840
H 3.0582 -0.8290 -0.3694
C 2.2147 -2.3160 0.9373
C 1.1070 1.0835 1.4384
H -4.1660 0.3382 -1.5572
H 1.6594 1.5266 2.2470
O -2.5289 1.9589 -0.2427
C -0.5166 0.7758 0.0046
C -1.8127 1.0604 -0.6270
N 0.3646 -0.1587 -0.2831
C 1.3909 0.0228 0.6084
C 2.5843 -0.8715 0.6124
H 3.3085 -0.4929 1.3348
H -0.6434 2.3207 1.4109
H -3.3959 1.5224 -2.6269
H 1.7813 -2.3874 1.9342
H 1.4802 -2.6830 0.2235
C -3.3556 0.4994 -2.2632

Structure: CCc1c[nH]c(C(=O)OC)n1

39
C12H21NO4S
C 1.1385 0.6115 -3.8373
H -3.8917 -1.0033 1.0761
C -2.1298 2.9677 -1.0430
H 2.5313 -2.8555 -0.4505
C 2.1146 -1.8479 -0.4285
H -3.5378 -0.4554 2.7401
H -2.9756 2.9005 -1.7172
C -0.6114 1.5069 -0.0496
H -2.9058 -2.0166 2.1437
O -0.0998 2.4330 0.5191
H -0.0410 1.0790 2.5177
C 0.9916 -1.7348 -1.4479
H 1.3671 -1.9102 -2.4575
C -0.1524 0.0482 0.0123
O -1.6773 1.6224 -0.8566
H 0.8283 -2.2456 1.2493
C -1.3732 -0.7914 0.3905
H 2.3903 -1.5767 1.7044
N 1.9102 0.5122 3.1916
O -1.9867 -0.2807 1.4679
H 1.7650 0.6007 0.7063
C 0.3116 -0.3660 -1.4115
C 0.9998 -0.1128 1.0309
H 1.4842 -0.3830 -4.1095
H 2.9207 -1.1580 -0.6884
O -1.7606 -1.7767 -0.1814
C 1.5957 -1.5173 0.9616
H 1.7230 1.3470 -4.3849
H -1.3343 3.5679 -1.4774
C 0.6579 0.2449 2.4798
H 0.2350 -2.4937 -1.2482
S 1.3975 0.9411 -2.0867
C -3.1593 -0.9935 1.8790
H -2.4275 3.4001 -0.0913
H 0.1776 -0.6104 2.9584
H -0.5724 -0.3736 -2.0493
H 0.0877 0.7240 -4.0967
H 1.7364 0.5842 4.1848
H 2.2725 1.4117 2.8996

Structure: COC(=O)C1(C(=O)OC)[C@@H](CN)CCC[C@@H]1SC